## Reaction energies, computed (gas phase, 298.15 K, ±0.6 kcal/mol)

reaction: type, heat of reaction (kcal/mol)
CC(=O)C=C(O)N(C)C + Cl = CC(=O)C(Cl)C(O)N(C)C: addition of hydrogen chloride to the C=C bond, 14.2
CC(=O)C=C(O)N(C)C + O = CC(=O)C(O)C(O)N(C)C: addition of water to the C=C bond, 13.7
CC(=O)C=C(O)N(C)C + C = CC + CN(C)C(O)=CC=O: exchange of groups with methane, 9.6
CC(=O)C=C(O)N(C)C + Cl = CC(=O)CC(O)(Cl)N(C)C: addition of hydrogen chloride to the C=C bond, 2.2
CC(=O)C=C(O)N(C)C + C = CC=C(O)N(C)C + CC=O: exchange of groups with methane, 31.1
CC(=O)C=C(O)N(C)C + C#N = CN(C)C(O)=CC(C)(O)C#N: addition of hydrogen cyanide to the carbonyl group, 8.4
CC(=O)C=C(O)N(C)C + [H][H] = CC(=O)CC(O)N(C)C: hydrogenation of the C=C bond, -4.6
CC(=O)C=C(O)N(C)C + Br = CC(=O)CC(O)(Br)N(C)C: addition of hydrogen bromide to the C=C bond, 2.5
CCOC(=O)CC(C)C + O = CC(C)CC(=O)O + CCO: hydrolysis of the C(=O)-O bond, 4.6
CCOC(=O)CC(C)C + ClCl = CCOC(=O)CC(C)CCl + Cl: chlorination of a saturated carbon, -29.4
CCOC(=O)CC(C)C + ClCl = CCOC(=O)C(Cl)C(C)C + Cl: chlorination of a saturated carbon, -26.6
CCOC(=O)CC(C)C + C = CC(C)C + CCOC(C)=O: exchange of groups with methane, 2.6
CC(=O)CC1CO1 + C#N = CC(O)(C#N)CC1CO1: addition of hydrogen cyanide to the carbonyl group, -13.2
CC(=O)CC1CO1 + O = CC(O)(O)CC1CO1: hydration of the carbonyl group, -8.1
CC(=O)CC1CO1 + ClCl = CC(=O)CC1(Cl)CO1 + Cl: chlorination of a saturated carbon, -31.4
CC(=O)CC1CO1 + ClCl = CC(=O)C(Cl)C1CO1 + Cl: chlorination of a saturated carbon, -27.5
CC(=O)CC1CO1 + [H][H] = CC(O)CC1CO1: hydrogenation of the C=O bond, -16.0
CC(=O)CC1CO1 + C = CC=O + CCC1CO1: exchange of groups with methane, 8.4
CC(=O)CC1CO1 + O = CC(=O)CC(O)CO: opening of the epoxide with water, -26.1
CC(=O)CC1CO1 + NO = CC(CC1CO1)=NO + O: oxime formation, -11.6
OB(O)c1ccsn1 + O[N+](=O)[O-] = O=[N+]([O-])c1csnc1B(O)O + O: nitration of the aromatic ring with nitric acid, -24.4
OB(O)c1ccsn1 + ClCl = OB(O)c1cc(Cl)sn1 + Cl: chlorination of the aromatic ring, -18.4
OB(O)c1ccsn1 + ClCl = OB(O)c1nscc1Cl + Cl: chlorination of the aromatic ring, -24.9
OB(O)c1ccsn1 + O[N+](=O)[O-] = O=[N+]([O-])c1cc(B(O)O)ns1 + O: nitration of the aromatic ring with nitric acid, -16.9
CSc1ccc(N)cc1 + O[N+](=O)[O-] = CSc1ccc(N)c([N+](=O)[O-])c1 + O: nitration of the aromatic ring with nitric acid, -31.8
CSc1ccc(N)cc1 + ClCl = Nc1ccc(SCCl)cc1 + Cl: chlorination of a saturated carbon, -27.9
CSc1ccc(N)cc1 + O[N+](=O)[O-] = CSc1ccc(N)cc1[N+](=O)[O-] + O: nitration of the aromatic ring with nitric acid, -26.8
CSc1ccc(N)cc1 + ClCl = CSc1ccc(N)c(Cl)c1 + Cl: chlorination of the aromatic ring, -30.4
CSc1ccc(N)cc1 + ClCl = CSc1ccc(N)cc1Cl + Cl: chlorination of the aromatic ring, -28.9
CSc1ccc(N)cc1 + OO = CS(=O)c1ccc(N)cc1 + O: oxidation of the sulfur atom with hydrogen peroxide, -51.8
CCC(Br)C1CCC1 + ClCl = CCC(Br)C1CCC1Cl + Cl: chlorination of a saturated carbon, -32.2
CCC(Br)C1CCC1 + N = CCC(N)C1CCC1 + Br: exchange of bromine for amino, 6.6
CCC(Br)C1CCC1 + [H][H] = CCCCC(Br)CC: opening of the four-membered ring with hydrogen, -33.0
CCC(Br)C1CCC1 = CCC=C1CCC1 + Br: loss of hydrogen bromide, 19.7
CCC(Br)C1CCC1 + [H][H] = CCC(C)C(Br)CC: opening of the four-membered ring with hydrogen, -32.8
CCC(Br)C1CCC1 + ClCl = CCC(Br)C1(Cl)CCC1 + Cl: chlorination of a saturated carbon, -30.9
CCC(Br)C1CCC1 + C = CC + CC(Br)C1CCC1: exchange of groups with methane, 3.0
CCC(Br)C1CCC1 = CC=CC1CCC1 + Br: loss of hydrogen bromide, 18.4
FC(F)(F)C1CCS1 + ClCl = FC(F)(F)C1CC(Cl)S1 + Cl: chlorination of a saturated carbon, -29.3
FC(F)(F)C1CCS1 + ClCl = FC(F)(F)C1(Cl)CCS1 + Cl: chlorination of a saturated carbon, -26.6
FC(F)(F)C1CCS1 + C = CC1CCS1 + FC(F)F: exchange of groups with methane, 7.0
FC(F)(F)C1CCS1 + OO = O=S1CCC1C(F)(F)F + O: oxidation of the sulfur atom with hydrogen peroxide, -52.1
CC#CCC(C)C + ClCl = CC#CC(Cl)C(C)C + Cl: chlorination of a saturated carbon, -28.1
CC#CCC(C)C + C = CC#CC + CC(C)C: exchange of groups with methane, 2.6
CC#CCC(C)C + C = C#CCC(C)C + CC: exchange of groups with methane, 6.6
CC#CCC(C)C + ClCl = CC(C)CC#CCCl + Cl: chlorination of a saturated carbon, -24.6
CC#CCC(C)C + [H][H] = CC=CCC(C)C: hydrogenation of the C#C bond to C=C, -38.0
Cn1c(N)nnc1O + ClCl = Nc1nnc(O)n1CCl + Cl: chlorination of a saturated carbon, -28.2
C=CCC(S)=NO + C = C=C + CCC(S)=NO: exchange of groups with methane, 4.6
C=CCC(S)=NO + [H][H] = C=CCC(S)NO: hydrogenation of the C=N bond, -10.5
C=CCC(S)=NO + Br = CC(Br)CC(S)=NO: addition of hydrogen bromide to the C=C bond, -19.1
C=CCC(S)=NO + [H][H] = CCCC(S)=NO: hydrogenation of the C=C bond, -31.0
C=CCC(S)=NO + O = CC(O)CC(S)=NO: addition of water to the C=C bond, -13.1
C=CCC(S)=NO + Br = ON=C(S)CCCBr: addition of hydrogen bromide to the C=C bond, -17.7
C=CCC(S)=NO + C = C=CCC + ON=CS: exchange of groups with methane, 7.6
C=CCC(S)=NO + Cl = ON=C(S)CCCCl: addition of hydrogen chloride to the C=C bond, -15.2
C=COC(=O)CO + BrBr = O=C(CO)OC(Br)CBr: addition of bromine to the C=C bond, -26.9
C=COC(=O)CO + C = C=COC=O + CCO: exchange of groups with methane, 9.4
C=COC(=O)CO + Cl = CC(Cl)OC(=O)CO: addition of hydrogen chloride to the C=C bond, -17.3
C=COC(=O)CO + C=CC=C = O=C(CO)OC1CC=CCC1: Diels-Alder reaction with 1,3-butadiene, -42.5
C=COC(=O)CO + Br = CC(Br)OC(=O)CO: addition of hydrogen bromide to the C=C bond, -18.4
C=COC(=O)CO + O = C=CO + O=C(O)CO: hydrolysis of the C(=O)-O bond, -0.2
C=COC(=O)CO + Br = O=C(CO)OCCBr: addition of hydrogen bromide to the C=C bond, -15.9
C=COC(=O)CO = C=COC(=O)C=O + [H][H]: loss of hydrogen from the alcohol, 26.2
CC#CCO[SiH3] + [H][H] = CC=CCO[SiH3]: hydrogenation of the C#C bond to C=C, -40.3
CC#CCO[SiH3] + ClCl = [SiH3]OCC#CCCl + Cl: chlorination of a saturated carbon, -23.7
CC#CCO[SiH3] + ClCl = CC#CC(Cl)O[SiH3] + Cl: chlorination of a saturated carbon, -29.9
CC#CCO[SiH3] + C = C#CC + CCO[SiH3]: exchange of groups with methane, 2.8
CC#CCO[SiH3] + C = C#CCO[SiH3] + CC: exchange of groups with methane, 7.6